## Calculated bond strengths (gas phase, 298.15 K, some bonds left out, ±0.7 kcal/mol)

### Cc1c(CO)ncnc1C(=O)Cc1nnc([N+](=O)[O-])n1C=O

bond,radicals formed,bond dissociation enthalpy (kcal/mol)
C-C,[CH3] + O=Cn1c(CC(=O)c2[c]c(CO)ncn2)nnc1[N+](=O)[O-],106.3
C-C,Cc1[c]ncnc1C(=O)Cc1nnc([N+](=O)[O-])n1C=O + [CH2]O,96.9
C-O,[CH2]c1ncnc(C(=O)Cc2nnc([N+](=O)[O-])n2C=O)c1C + [OH],85.4
C-C,Cc1[c]ncnc1CO + O=[C]Cc1nnc([N+](=O)[O-])n1C=O,93.4
C-C,Cc1c([C]=O)ncnc1CO + [CH2]c1nnc([N+](=O)[O-])n1C=O,76.9
C-C,[CH2]C(=O)c1ncnc(CO)c1C + O=Cn1[c]nnc1[N+](=O)[O-],108.4
C-N,Cc1c(CO)ncnc1C(=O)CC1=NN=C([N+](=O)[O-])[N]1 + [CH]=O,87.4
C-H,[CH2]c1c(CO)ncnc1C(=O)Cc1nnc([N+](=O)[O-])n1C=O + [H],89.9
C-H,Cc1c([CH]O)ncnc1C(=O)Cc1nnc([N+](=O)[O-])n1C=O + [H],78.8
O-H,Cc1c(C[O])ncnc1C(=O)Cc1nnc([N+](=O)[O-])n1C=O + [H],108.5
C-H,Cc1c(CO)n[c]nc1C(=O)Cc1nnc([N+](=O)[O-])n1C=O + [H],110.0
C-H,Cc1c(CO)ncnc1C(=O)[CH]c1nnc([N+](=O)[O-])n1C=O + [H],91.8
C-H,Cc1c(CO)ncnc1C(=O)Cc1nnc([N+](=O)[O-])n1[C]=O + [H],98.3

### Cc1c(Cl)c(CN)c(F)c(C=NC2CCCC2)c1P(C)C

bond,radicals formed,bond dissociation enthalpy (kcal/mol)
C-C,[CH3] + CP(C)c1[c]c(Cl)c(CN)c(F)c1C=NC1CCCC1,95.1
C-Cl,Cc1[c]c(CN)c(F)c(C=NC2CCCC2)c1P(C)C + [Cl],95.2
C-C,Cc1c(Cl)[c]c(F)c(C=NC2CCCC2)c1P(C)C + [CH2]N,98.9
C-N,[CH2]c1c(F)c(C=NC2CCCC2)c(P(C)C)c(C)c1Cl + [NH2],72.0
C-F,Cc1c(Cl)c(CN)[c]c(C=NC2CCCC2)c1P(C)C + [F],124.7
C-C,Cc1c(P(C)C)[c]c(F)c(CN)c1Cl + [CH]=NC1CCCC1,97.6
C-N,Cc1c(Cl)c(CN)c(F)c(C=[N])c1P(C)C + [CH]1CCCC1,75.3
C-P,Cc1[c]c(C=NC2CCCC2)c(F)c(CN)c1Cl + C[P]C,77.8
C-P,C[P]c1c(C)c(Cl)c(CN)c(F)c1C=NC1CCCC1 + [CH3],65.0
C-H,[CH2]c1c(Cl)c(CN)c(F)c(C=NC2CCCC2)c1P(C)C + [H],89.9
C-H,Cc1c(Cl)c([CH]N)c(F)c(C=NC2CCCC2)c1P(C)C + [H],80.3
N-H,Cc1c(Cl)c(C[NH])c(F)c(C=NC2CCCC2)c1P(C)C + [H],100.6
C-H,Cc1c(Cl)c(CN)c(F)c([C]=NC2CCCC2)c1P(C)C + [H],91.9
C-H,Cc1c(Cl)c(CN)c(F)c(C=N[C]2CCCC2)c1P(C)C + [H],78.5
C-H,Cc1c(Cl)c(CN)c(F)c(C=NC2[CH]CCC2)c1P(C)C + [H],97.9
C-H,Cc1c(Cl)c(CN)c(F)c(C=NC2C[CH]CC2)c1P(C)C + [H],96.5
C-H,[CH2]P(C)c1c(C)c(Cl)c(CN)c(F)c1C=NC1CCCC1 + [H],94.3